Effects of one substituent, computed (gas phase, 298.15 K, ±0.4 kcal/mol)

**Addition of hydrogen cyanide to the carbonyl group with C#N**

| substituent | molecule | product | reaction enthalpy (kcal/mol) |
| --- | --- | --- | --- |
| methylthio | COP(=O)(CC(=O)CSC)OC | COP(=O)(CC(O)(C#N)CSC)OC | -9.6 |
| acetamido | COP(=O)(CC(=O)CNC(C)=O)OC | COP(=O)(CC(O)(C#N)CNC(C)=O)OC | -11.8 |
| tert-butyl | COP(=O)(CC(=O)CC(C)(C)C)OC | COP(=O)(CC(O)(C#N)CC(C)(C)C)OC | -9.8 |
| mercapto | COP(=O)(CC(=O)CS)OC | COP(=O)(CC(O)(C#N)CS)OC | -12.0 |
| H | COP(=O)(CC(C)=O)OC | COP(=O)(CC(C)(O)C#N)OC | -12.3 |
| benzyl | COP(=O)(CC(=O)CCc1ccccc1)OC | COP(=O)(CC(O)(C#N)CCc1ccccc1)OC | -12.7 |
| cyclopropyl | COP(=O)(CC(=O)CC1CC1)OC | COP(=O)(CC(O)(C#N)CC1CC1)OC | -14.3 |

**Loss of hydrogen from the alcohol**

| substituent | molecule | product | reaction enthalpy (kcal/mol) |
| --- | --- | --- | --- |
| ethynyl | C#CC(O)S | C#CC(=O)S + [H][H] | 10.9 |
| acetoxy | CC(=O)OC(O)S | CC(=O)OC(=O)S + [H][H] | 11.1 |
| bromo | OC(S)Br | O=C(S)Br + [H][H] | 7.6 |
| 2-thienyl | OC(S)c1cccs1 | O=C(S)c1cccs1 + [H][H] | 6.0 |
| isopropyl | CC(C)C(O)S | CC(C)C(=O)S + [H][H] | 9.3 |
| methoxymethyl | COCC(O)S | COCC(=O)S + [H][H] | 11.0 |
| benzyl | OC(S)Cc1ccccc1 | O=C(S)Cc1ccccc1 + [H][H] | 10.7 |
| trifluoromethoxy | OC(S)OC(F)(F)F | O=C(S)OC(F)(F)F + [H][H] | 6.1 |
| 4-(trifluoromethyl)phenyl | OC(S)c1ccc(C(F)(F)F)cc1 | O=C(S)c1ccc(C(F)(F)F)cc1 + [H][H] | 8.6 |
| tert-butyl | CC(C)(C)C(O)S | CC(C)(C)C(=O)S + [H][H] | 9.4 |
| propynyl | CC#CC(O)S | CC#CC(=O)S + [H][H] | 9.6 |
| hydroxy | OC(O)S | O=C(O)S + [H][H] | -0.7 |

**Proton affinity**

| substituent | molecule | product | proton affinity (kcal/mol) |
| --- | --- | --- | --- |
| mercapto | O=C(CO)OCS | O=C(CO)[OH+]CS | 179.3 |
| hydroxy | O=C(CO)OCO | O=C(CO)[OH+]CO | 178.6 |
| bromo | O=C(CO)OCBr | O=C(CO)[OH+]CBr | 173.0 |
| vinyl | C=CCOC(=O)CO | C=CC[OH+]C(=O)CO | 183.8 |
| H | COC(=O)CO | C[OH+]C(=O)CO | 178.9 |
| benzyl | O=C(CO)OCCc1ccccc1 | O=C(CO)[OH+]CCc1ccccc1 | 190.3 |
| acetoxy | CC(=O)OCOC(=O)CO | CC(=O)OC[OH+]C(=O)CO | 185.1 |
| fluoro | O=C(CO)OCF | O=C(CO)[OH+]CF | 173.6 |
| methyl | CCOC(=O)CO | CC[OH+]C(=O)CO | 182.4 |
| ethynyl | C#CCOC(=O)CO | C#CC[OH+]C(=O)CO | 180.1 |
| ethyl | CCCOC(=O)CO | CCC[OH+]C(=O)CO | 184.2 |
| hydroxymethyl | O=C(CO)OCCO | O=C(CO)[OH+]CCO | 186.7 |